# Computed enthalpies of homolysis (isolated molecules, 298.15 K, machine-learned potential, ±0.6 kcal/mol)

## CN(C)C1CCNC1

bond	radicals formed	enthalpy of homolysis (kcal/mol)
C-N	[CH3] (methyl radical) + C[N]C1CCNC1	78.2
C-N	C[N]C + [CH]1CCNC1	77.3
C-H	[CH2]N(C)C1CCNC1 + [H] (hydrogen atom)	92.5
C-H	CN(C)[C]1CCNC1 + [H] (hydrogen atom)	91.0
C-H	CN(C)C1[CH]CNC1 + [H] (hydrogen atom)	98.6
C-H	CN(C)C1C[CH]NC1 + [H] (hydrogen atom)	90.5
N-H	CN(C)C1CC[N]C1 + [H] (hydrogen atom)	91.6
C-H	CN(C)C1[CH]NCC1 + [H] (hydrogen atom)	91.2

## NCCS(=O)(=O)O

bond	radicals formed	enthalpy of homolysis (kcal/mol)
C-N	[NH2] (amino radical) + [CH2]CS(=O)(=O)O	91.4
C-C	[CH2]N + [CH2]S(=O)(=O)O	91.4
C-S	[CH2]CN + O=[S](=O)O	84.9
O-S	NCC[S](=O)=O + [OH] (hydroxyl radical)	94.9
N-H	[NH]CCS(=O)(=O)O + [H] (hydrogen atom)	101.7
C-H	N[CH]CS(=O)(=O)O + [H] (hydrogen atom)	94.2
C-H	NC[CH]S(=O)(=O)O + [H] (hydrogen atom)	102.7
O-H	NCCS([O])(=O)=O + [H] (hydrogen atom)	113.3

## COCCc1cccc(Cc2ccccc2)c1

bond	radicals formed	enthalpy of homolysis (kcal/mol)
C-O	[CH3] (methyl radical) + [O]CCc1cccc(Cc2ccccc2)c1	83.6
C-O	C[O] (methoxy radical) + [CH2]Cc1cccc(Cc2ccccc2)c1	86.6
C-C	[CH2]OC + [CH2]c1cccc(Cc2ccccc2)c1	74.8
C-C	[CH2]COC + [c]1cccc(Cc2ccccc2)c1	103.7
C-C	COCCc1c[c]ccc1 + [CH2]c1ccccc1 (benzyl radical)	90.7
C-C	[CH2]c1cccc(CCOC)c1 + [c]1ccccc1 (phenyl radical)	90.7
C-H	[CH2]OCCc1cccc(Cc2ccccc2)c1 + [H] (hydrogen atom)	96.2
C-H	CO[CH]Cc1cccc(Cc2ccccc2)c1 + [H] (hydrogen atom)	95.4
C-H	COC[CH]c1cccc(Cc2ccccc2)c1 + [H] (hydrogen atom)	89.1
C-H	COCCc1[c]ccc(Cc2ccccc2)c1 + [H] (hydrogen atom)	112.6
C-H	COCCc1c[c]cc(Cc2ccccc2)c1 + [H] (hydrogen atom)	112.4
C-H	COCCc1cc[c]c(Cc2ccccc2)c1 + [H] (hydrogen atom)	112.9
C-H	COCCc1cccc([CH]c2ccccc2)c1 + [H] (hydrogen atom)	83.2
C-H	COCCc1cccc(Cc2[c]cccc2)c1 + [H] (hydrogen atom)	112.6
C-H	COCCc1cccc(Cc2c[c]ccc2)c1 + [H] (hydrogen atom)	112.5
C-H	COCCc1cccc(Cc2cc[c]cc2)c1 + [H] (hydrogen atom)	112.9
C-H	COCCc1[c]c(Cc2ccccc2)ccc1 + [H] (hydrogen atom)	112.7

## O=S(=O)(COC(F)(F)F)c1n[nH]c(C(F)CCc2cccnc2)n1

bond	radicals formed	enthalpy of homolysis (kcal/mol)
C-S	O=[S](=O)c1n[nH]c(C(F)CCc2cccnc2)n1 + [CH2]OC(F)(F)F	67.7
C-O	[CH2]S(=O)(=O)c1n[nH]c(C(F)CCc2cccnc2)n1 + [O]C(F)(F)F	96.1
C-O	[O]CS(=O)(=O)c1n[nH]c(C(F)CCc2cccnc2)n1 + F[C](F)F	102.2
C-F	O=S(=O)(CO[C](F)F)c1n[nH]c(C(F)CCc2cccnc2)n1 + [F] (fluorine atom)	130.2
C-S	O=[S](=O)COC(F)(F)F + FC(CCc1cccnc1)c1n[c]n[nH]1	84.6
C-C	O=S(=O)(COC(F)(F)F)c1n[c][nH]n1 + F[CH]CCc1cccnc1	116.0
C-F	O=S(=O)(COC(F)(F)F)c1n[nH]c([CH]CCc2cccnc2)n1 + [F] (fluorine atom)	106.0
C-C	O=S(=O)(COC(F)(F)F)c1n[nH]c([CH]F)n1 + [CH2]Cc1cccnc1	88.5
C-C	[CH2]C(F)c1nc(S(=O)(=O)COC(F)(F)F)n[nH]1 + [CH2]c1cccnc1	83.1
C-C	[CH2]CC(F)c1nc(S(=O)(=O)COC(F)(F)F)n[nH]1 + [c]1cccnc1	106.4
C-H	O=S(=O)([CH]OC(F)(F)F)c1n[nH]c(C(F)CCc2cccnc2)n1 + [H] (hydrogen atom)	100.0
N-H	O=S(=O)(COC(F)(F)F)C1=N[N]C(C(F)CCc2cccnc2)=N1 + [H] (hydrogen atom)	111.9
C-H	O=S(=O)(COC(F)(F)F)c1n[nH]c([C](F)CCc2cccnc2)n1 + [H] (hydrogen atom)	90.5
C-H	O=S(=O)(COC(F)(F)F)c1n[nH]c(C(F)[CH]Cc2cccnc2)n1 + [H] (hydrogen atom)	100.2
C-H	O=S(=O)(COC(F)(F)F)c1n[nH]c(C(F)C[CH]c2cccnc2)n1 + [H] (hydrogen atom)	90.6
C-H	O=S(=O)(COC(F)(F)F)c1n[nH]c(C(F)CCc2[c]ccnc2)n1 + [H] (hydrogen atom)	111.9
C-H	O=S(=O)(COC(F)(F)F)c1n[nH]c(C(F)CCc2c[c]cnc2)n1 + [H] (hydrogen atom)	114.2
C-H	O=S(=O)(COC(F)(F)F)c1n[nH]c(C(F)CCc2cc[c]nc2)n1 + [H] (hydrogen atom)	108.3
C-H	O=S(=O)(COC(F)(F)F)c1n[nH]c(C(F)CCc2[c]nccc2)n1 + [H] (hydrogen atom)	107.2